# Tautomers, calculated (gas phase, 298.15 K, ±2 kJ/mol)

| tautomer A | tautomer B | ΔH (A to B) (kJ/mol) | ΔG (A to B) (kJ/mol) |
| --- | --- | --- | --- |
| [N-]=[N+]=NC(=O)c1ccc(C(=N)O)o1 | [N-]=[N+]=NC(=O)c1ccc(C(N)=O)o1 | -51 | -53 |
| CC(=O)N=c1[nH]c(C#N)co1 | CC(=O)Nc1nc(C#N)co1 | -24 | -25 |
| C=C(O)N=c1[nH]c(C#N)co1 | CC(=O)Nc1nc(C#N)co1 | -123 | -124 |
| CC(O)=Nc1nc(C#N)co1 | CC(=O)Nc1nc(C#N)co1 | -5 | -8 |
| C=C(O)Nc1nc(C#N)co1 | CC(=O)Nc1nc(C#N)co1 | -82 | -84 |
| CCc1cc(=N)[nH]o1 | CCc1cc(N)no1 | -77 | -78 |
| O=C1CC(=C(O)O)CN1Cl | O=C(O)C1CC(=O)N(Cl)C1 | -100 | -96 |
| OC1=CC(=C(O)O)CN1Cl | O=C(O)C1CC(=O)N(Cl)C1 | -179 | -176 |
| O=C(O)C1C=C(O)N(Cl)C1 | O=C(O)C1CC(=O)N(Cl)C1 | -86 | -86 |
| C=C1N=C(NCC(Cl)(C#N)OC)NN=C1C#N | COC(Cl)(C#N)CNc1nnc(C#N)c(C)n1 | -60 | -64 |
| COC(Cl)(C#N)CN=c1nnc(C#N)c(C)[nH]1 | COC(Cl)(C#N)CNc1nnc(C#N)c(C)n1 | -84 | -83 |
| C=C1NC(=NCC(Cl)(C#N)OC)NN=C1C#N | COC(Cl)(C#N)CNc1nnc(C#N)c(C)n1 | -67 | -70 |
| COC(Cl)(C#N)CN=c1nc(C)c(C#N)n[nH]1 | COC(Cl)(C#N)CNc1nnc(C#N)c(C)n1 | -48 | -48 |
| COC(O)=CC(C)N=C(C)O | COC(=O)CC(C)NC(C)=O | -158 | -162 |
| C=C(O)NC(C)C=C(O)OC | COC(=O)CC(C)NC(C)=O | -207 | -212 |
| COC(=O)CC(C)N=C(C)O | COC(=O)CC(C)NC(C)=O | -48 | -54 |
| COC(O)=CC(C)NC(C)=O | COC(=O)CC(C)NC(C)=O | -89 | -94 |